Bonds broken and formed, computed (gas phase, 298.15 K, bond dissociation enthalpies in kJ/mol, machine-learned potential, ±2 kJ/mol)

O=[N+]([O-])c1cc(C(F)(F)F)ccn1 + water, O → OC(F)(F)F + 2-nitropyridine, O=[N+]([O-])c1ccccn1; broken C-C in O=[N+]([O-])c1cc(C(F)(F)F)ccn1 450.0, O-H in water, O 496.4; formed C-O in OC(F)(F)F 479.6, C-H in 2-nitropyridine, O=[N+]([O-])c1ccccn1 473.5; ΔH 946.4 - 953.1 = -6.7 kJ/mol